**Electron affinities of radicals, computed (isolated molecules, 298.15 K, ±0.5 kcal/mol)**

radical	anion	electron affinity (kcal/mol)
CC(C)N1CC(C[NH])CC1=O	CC(C)N1CC(C[NH-])CC1=O	27.2
CC(C)N1CC(CN)[CH]C1=O	CC(C)N1CC(CN)[CH-]C1=O	34.8
CC(C)N1CC(C(C)(C)C)[CH]C1=O	CC(C)N1CC(C(C)(C)C)[CH-]C1=O	35.3
CC(C)C1[CH]C(=O)NC1	CC(C)C1[CH-]C(=O)NC1	35.5
CC(C)N1CC(C2CC2)[CH]C1=O	CC(C)N1CC(C2CC2)[CH-]C1=O	35.8
CC(C)N1C[C](C#N)CC1=O	CC(C)N1C[C-](C#N)CC1=O	38.8
CC(C)C1[CH]C(=O)N(Cc2ccccc2)C1	CC(C)C1[CH-]C(=O)N(Cc2ccccc2)C1	39.0
CC(C)C1[CH]C(=O)N(S)C1	CC(C)C1[CH-]C(=O)N(S)C1	43.9
CC(C)N1C[C](C(=O)O)CC1=O	CC(C)N1C[C-](C(=O)O)CC1=O	45.9
CC(C)C1CC(=O)N([S])C1	CC(C)C1CC(=O)N([S-])C1	47.5
CC(C)C1[CH]C(=O)N(Cl)C1	CC(C)C1[CH-]C(=O)N(Cl)C1	47.6
CC(C)N1CC(C#N)[CH]C1=O	CC(C)N1CC(C#N)[CH-]C1=O	49.0
CC(C)N1CC(C(=O)O)[CH]C1=O	CC(C)N1CC(C(=O)O)[CH-]C1=O	49.8
CC(C)C1[CH]C(=O)N(S(C)(=O)=O)C1	CC(C)C1[CH-]C(=O)N(S(C)(=O)=O)C1	54.4
CC(C)C1[CH]C(=O)N([N+](=O)[O-])C1	CC(C)C1[CH-]C(=O)N([N+](=O)[O-])C1	57.4
[CH2]S(=O)(=O)N1CC(C(C)C)CC1=O	[CH2-]S(=O)(=O)N1CC(C(C)C)CC1=O	58.6
CC(C)C1C[N]C(=O)C1	CC(C)C1C[N-]C(=O)C1	59.9
CC(C)N1CC(C([O])=O)CC1=O	CC(C)N1CC(C(=O)[O-])CC1=O	87.6